Tautomers (calculated, isolated molecules, 298.15 K, ±0.02 eV)

| tautomer A | tautomer B | ΔH (A to B) (eV) | ΔG (A to B) (eV) |
| --- | --- | --- | --- |
| CC(C)(C)C(N)=C(O)OCF | CC(C)(C)C(N)C(=O)OCF | -1.015 | -1.024 |
| CC(C)(C)C(=N)C(O)OCF | CC(C)(C)C(N)C(=O)OCF | -0.684 | -0.696 |
| CC(C)(C)C(=N)C(O)OCS | CC(C)(C)C(N)C(=O)OCS | -0.901 | -0.902 |
| CC(C)(C)C(N)=C(O)OCS | CC(C)(C)C(N)C(=O)OCS | -1.069 | -1.079 |
| CC(C)(C)C(N)=C(O)OCS(C)(=O)=O | CC(C)(C)C(N)C(=O)OCS(C)(=O)=O | -1.048 | -1.065 |
| CC(C)(C)C(=N)C(O)OCS(C)(=O)=O | CC(C)(C)C(N)C(=O)OCS(C)(=O)=O | -0.650 | -0.681 |
| CC(C)(C)C(N)=C(O)OC=[N+]([O-])O | CC(C)(C)C(N)C(=O)OC[N+](=O)[O-] | -1.704 | -1.699 |
| CC(C)(C)C(=N)C(O)OC[N+](=O)[O-] | CC(C)(C)C(N)C(=O)OC[N+](=O)[O-] | -0.788 | -0.798 |
| CC(C)(C)C(=N)C(O)OC=[N+]([O-])O | CC(C)(C)C(N)C(=O)OC[N+](=O)[O-] | -1.412 | -1.402 |
| CC(C)(C)C(N)=C(O)OC[N+](=O)[O-] | CC(C)(C)C(N)C(=O)OC[N+](=O)[O-] | -1.119 | -1.125 |